## Bond dissociation enthalpies (calculated, gas phase, 298.15 K, some bonds left out, machine-learned potential, ±2 kJ/mol)

### ClC1CCCCC1Cc1ccccc1

bond  radicals formed                bond dissociation enthalpy (kJ/mol)
C-Cl  [Cl] + [CH]1CCCCC1Cc1ccccc1    363.6
C-C   ClC1[CH]CCCC1 + [CH2]c1ccccc1  322.2
C-C   [CH2]C1CCCCC1Cl + [c]1ccccc1   435.3
C-H   Cl[C]1CCCCC1Cc1ccccc1 + [H]    409.1
C-H   ClC1[CH]CCCC1Cc1ccccc1 + [H]   411.0
C-H   ClC1C[CH]CCC1Cc1ccccc1 + [H]   416.2
C-H   ClC1CC[CH]CC1Cc1ccccc1 + [H]   413.6
C-H   ClC1CCC[CH]C1Cc1ccccc1 + [H]   417.3
C-H   ClC1CCCC[C]1Cc1ccccc1 + [H]    400.5
C-H   ClC1CCCCC1[CH]c1ccccc1 + [H]   373.6
C-H   ClC1CCCCC1Cc1[c]cccc1 + [H]    471.2
C-H   ClC1CCCCC1Cc1c[c]ccc1 + [H]    470.7
C-H   ClC1CCCCC1Cc1cc[c]cc1 + [H]    472.2

### O=[N+]([O-])c1ccc(BCCCO)cc1

bond  radicals formed                         bond dissociation enthalpy (kJ/mol)
C-B   O=[N+]([O-])c1cc[c]cc1 + [BH]CCCO       492.6
C-B   [BH]c1ccc([N+](=O)[O-])cc1 + [CH2]CCO   431.6
C-C   [CH2]Bc1ccc([N+](=O)[O-])cc1 + [CH2]CO  335.6
C-O   [CH2]CCBc1ccc([N+](=O)[O-])cc1 + [OH]   393.8
C-H   O=[N+]([O-])c1[c]cc(BCCCO)cc1 + [H]     480.4
C-H   O=[N+]([O-])c1c[c]c(BCCCO)cc1 + [H]     469.3
B-H   O=[N+]([O-])c1ccc([B]CCCO)cc1 + [H]     433.0
C-H   O=[N+]([O-])c1ccc(B[CH]CCO)cc1 + [H]    370.6
C-H   O=[N+]([O-])c1ccc(BC[CH]CO)cc1 + [H]    383.2
C-H   O=[N+]([O-])c1ccc(BCC[CH]O)cc1 + [H]    393.6
O-H   [O]CCCBc1ccc([N+](=O)[O-])cc1 + [H]     437.3